# Reaction enthalpies from bond strengths, computed (isolated molecules, 298.15 K, bond dissociation enthalpies in kcal/mol, ±0.5 kcal/mol)

O=C(O)CC(=O)CS + ammonia, N -> NCC(=O)CS + formic acid, O=CO
Broken: C-C in O=C(O)CC(=O)CS 85.5, N-H in ammonia, N 107.2
Formed: C-N in NCC(=O)CS 80.5, C-H in formic acid, O=CO 98.4
ΔH = 192.7 - 178.9 = 13.8 kcal/mol

O=CCC(=O)CC=O + chloromethane, CCl -> methane, C + O=CCC(=O)C(Cl)C=O
Broken: H-C in O=CCC(=O)CC=O 90.3, C-Cl in chloromethane, CCl 83.6
Formed: H-C in methane, C 104.7, C-Cl in O=CCC(=O)C(Cl)C=O 69.6
ΔH = 173.9 - 174.3 = -0.4 kcal/mol

O=CCC(=O)CCO + chloromethane, CCl -> methane, C + O=C(Cl)CC(=O)CCO
Broken: H-C in O=CCC(=O)CCO 89.2, C-Cl in chloromethane, CCl 83.6
Formed: H-C in methane, C 104.7, C-Cl in O=C(Cl)CC(=O)CCO 83.0
ΔH = 172.8 - 187.7 = -14.9 kcal/mol